Reaction enthalpies from bond strengths (computed, isolated molecules, 298.15 K, bond dissociation enthalpies in kcal/mol, ±0.5 kcal/mol)

O=C1CCC1CCl + C → CC(Cl)C1CCC1=O + [H][H]; broken C-H in O=C1CCC1CCl 96.8, C-H in C 104.7; formed C-C in CC(Cl)C1CCC1=O 88.8, H-H in [H][H] 104.1; ΔH 201.5 - 192.9 = 8.6 kcal/mol